Reaction energies, calculated (gas phase, 298.15 K, ±0.03 to 0.06 eV)

| reaction | ΔH (eV) |
| --- | --- |
| C[Si](C)(C)c1ncsc1COC1CCC2(F)CCSCC(Cl)C2OC1 + Cl ⇌ C[Si](C)(C)c1ncsc1COC1CCC2(F)CCSCCC2OC1 + ClCl | 1.233 |
| C[Si](C)(C)c1nc([N+](=O)[O-])sc1COC1CCC2(F)CCSCCC2OC1 + O ⇌ C[Si](C)(C)c1ncsc1COC1CCC2(F)CCSCCC2OC1 + O[N+](=O)[O-] | 0.996 |
| C[Si](C)(C)c1nc(Cl)sc1COC1CCC2(F)CCSCCC2OC1 + Cl ⇌ C[Si](C)(C)c1ncsc1COC1CCC2(F)CCSCCC2OC1 + ClCl | 1.170 |
| COC1CCC2(F)CCSCCC2OC1 + Cc1scnc1[Si](C)(C)C ⇌ C[Si](C)(C)c1ncsc1COC1CCC2(F)CCSCCC2OC1 + C | -0.219 |
| C[Si](C)(C)c1nc(Cl)sc1S(N)(=O)=O + Cl ⇌ C[Si](C)(C)c1ncsc1S(N)(=O)=O + ClCl | 1.148 |
| C[Si](C)(C)c1nc([N+](=O)[O-])sc1S(N)(=O)=O + O ⇌ C[Si](C)(C)c1ncsc1S(N)(=O)=O + O[N+](=O)[O-] | 0.967 |
| C[Si](C)(CCl)c1ncsc1S(N)(=O)=O + Cl ⇌ C[Si](C)(C)c1ncsc1S(N)(=O)=O + ClCl | 1.216 |
| C[Si](C)(CCl)c1ncsn1 + Cl ⇌ C[Si](C)(C)c1ncsn1 + ClCl | 1.101 |
| C[Si](C)(C)c1nsc(Cl)n1 + Cl ⇌ C[Si](C)(C)c1ncsn1 + ClCl | 1.156 |
| C[Si](C)(C)c1nsc([N+](=O)[O-])n1 + O ⇌ C[Si](C)(C)c1ncsn1 + O[N+](=O)[O-] | 0.923 |